# Reaction thermochemistry, computed (isolated molecules, 298.15 K, ±3 kJ/mol)

reaction: type; ΔH (kJ/mol); ΔG (kJ/mol)
CN(C)CC(C)(C)N(C)C + ClCl (chlorine) ⇌ CN(C)CC(C)(CCl)N(C)C + Cl (hydrogen chloride): chlorination of a saturated carbon; -118; -116
CN(C)CC(C)(C)N(C)C + C (methane) ⇌ CC(C)N(C)C + CCN(C)C: exchange of groups with methane; 8; -5
CN(C)CC(C)(C)N(C)C + ClCl (chlorine) ⇌ CN(CCl)CC(C)(C)N(C)C + Cl (hydrogen chloride): chlorination of a saturated carbon; -153; -150
CN(C)CC(C)(C)N(C)C + C (methane) ⇌ CC (ethane) + CC(CN(C)C)N(C)C: exchange of groups with methane; 11; 3
CCC=CC(=O)OCCO + O (water) ⇌ CCCC(O)C(=O)OCCO: addition of water to the C=C bond; -33; 14
CCC=CC(=O)OCCO + Cl (hydrogen chloride) ⇌ CCC(Cl)CC(=O)OCCO: addition of hydrogen chloride to the C=C bond; -57; -14
CCC=CC(=O)OCCO + Cl (hydrogen chloride) ⇌ CCCC(Cl)C(=O)OCCO: addition of hydrogen chloride to the C=C bond; -38; 6
CCC=CC(=O)OCCO + O (water) ⇌ CCC=CC(=O)O + OCCO (ethylene glycol): hydrolysis of the C(=O)-O bond; 17; 9
C[Si](C)(C)C1CCCC2SCCC21 + ClCl (chlorine) ⇌ C[Si](C)(C)C1CCCC2SCCC21Cl + Cl (hydrogen chloride): chlorination of a saturated carbon; -135; -128
C[Si](C)(C)C1CCCC2SCCC21 + OO (hydrogen peroxide) ⇌ C[Si](C)(C)C1CCCC2C1CCS2=O + O (water): oxidation of the sulfur atom with hydrogen peroxide; -214; -208
C[Si](C)(C)C1CCCC2SCCC21 + ClCl (chlorine) ⇌ C[Si](C)(C)C1CCCC2SCC(Cl)C21 + Cl (hydrogen chloride): chlorination of a saturated carbon; -130; -126